**Calculated conformers (isolated molecules, atoms numbered as in the SMILES, hydrogens last, from a machine-learned potential, ±0.4 kJ/mol)**

**NN[C@@H]1CC[C@@H]2NCNC[C@H]2SC1**

conformer: shape, energy above the lowest (kJ/mol)
1: H14-N1-N2-C3 -29°; N1-N2-C3-C4 -75°; C5 on C6 equatorial; S12 on C11 equatorial, 0.00
2: H14-N1-N2-C3 28°; N1-N2-C3-C4 -159°; C5 on C6 equatorial; S12 on C11 equatorial, 8.55
3: H14-N1-N2-C3 152°; N1-N2-C3-C4 56°; C5 on C6 equatorial; S12 on C11 equatorial, 9.92
4: H14-N1-N2-C3 -158°; N1-N2-C3-C4 -164°; C5 on C6 equatorial; S12 on C11 equatorial, 10.91
5: H14-N1-N2-C3 -34°; N1-N2-C3-C4 49°; C5 on C6 equatorial; S12 on C11 equatorial, 11.41

**C=C[C@@H](S/C=C\c1ccc(Cl)cc1)C1CCC1**

1: C1-C2-C3-S4 120°; C2-C3-S4-C5 -62°; C3-S4-C5-C6 178°; C5-C6-C7-C8 16°; C2-C3-C14-C15 172°, 0.00
2: C1-C2-C3-S4 118°; C2-C3-S4-C5 -63°; C3-S4-C5-C6 174°; C5-C6-C7-C8 16°; C2-C3-C14-C15 69°, 3.92
3: C1-C2-C3-S4 117°; C2-C3-S4-C5 -67°; C3-S4-C5-C6 -165°; C5-C6-C7-C8 -22°; C2-C3-C14-C15 -177°, 5.31
4: C1-C2-C3-S4 117°; C2-C3-S4-C5 64°; C3-S4-C5-C6 -176°; C5-C6-C7-C8 169°; C2-C3-C14-C15 66°, 7.54

**C[C@@](CC#C[C@@H]1CCCOC1)(CB(O)OCN)c1nnco1**

1: C1-C2-C3-C4 -59°; C1-C2-C12-B13 55°; C2-C12-B13-O14 75°; C12-B13-O14-H39 -4°; C12-B13-O15-C16 176°; C5 on C6 equatorial; hydrogen bond O14-H···N19 1.98 Å, 0.00
2: C1-C2-C3-C4 63°; C1-C2-C12-B13 174°; C2-C12-B13-O14 -8°; C12-B13-O14-H39 -179°; C12-B13-O15-C16 -6°; C5 on C6 axial; hydrogen bond N17-H···O10 2.13 Å, 4.72
3: C1-C2-C3-C4 60°; C1-C2-C12-B13 178°; C2-C12-B13-O14 123°; C12-B13-O14-H39 179°; C12-B13-O15-C16 168°; C5 on C6 equatorial, 9.09
4: C1-C2-C3-C4 173°; C1-C2-C12-B13 48°; C2-C12-B13-O14 -95°; C12-B13-O14-H39 179°; C12-B13-O15-C16 0°; C5 on C6 equatorial, 13.76
5: C1-C2-C3-C4 -49°; C1-C2-C12-B13 180°; C2-C12-B13-O14 -52°; C12-B13-O14-H39 180°; C12-B13-O15-C16 -5°; C5 on C6 equatorial, 23.55

**CC[C@@H]1CCC[C@@H](S[C@@H](CO)[C@H]2CCC[C@@H]2S(=O)(=O)CC(F)F)C1**

1: C1-C2-C3-C4 -62°; C6-C7-S8-C9 -165°; C7-S8-C9-C10 -85°; S8-C9-C10-O11 -163°; C9-C10-O11-H41 -104°; C2 on C3 axial; S8 on C7 equatorial; hydrogen bond O11-H···O19 2.06 Å, 0.00
2: C1-C2-C3-C4 -64°; C6-C7-S8-C9 -140°; C7-S8-C9-C10 -47°; S8-C9-C10-O11 -167°; C9-C10-O11-H41 179°; C2 on C3 axial; S8 on C7 equatorial, 0.83
3: C1-C2-C3-C4 -68°; C6-C7-S8-C9 -96°; C7-S8-C9-C10 63°; S8-C9-C10-O11 59°; C9-C10-O11-H41 -46°, 7.02
4: C1-C2-C3-C4 -64°; C6-C7-S8-C9 35°; C7-S8-C9-C10 74°; S8-C9-C10-O11 -171°; C9-C10-O11-H41 -101°; C2 on C3 axial; S8 on C7 equatorial; hydrogen bond O11-H···O19 1.95 Å, 11.63
5: C1-C2-C3-C4 74°; C6-C7-S8-C9 -101°; C7-S8-C9-C10 -71°; S8-C9-C10-O11 -58°; C9-C10-O11-H41 49°; C2 on C3 axial; S8 on C7 equatorial, 17.74

**CC[C@@H]1CCC[C@@H](S[C@H](CO)[C@@H]2CCC[C@@H]2S(=O)(=O)CC(F)F)C1**

1: C1-C2-C3-C4 -64°; C6-C7-S8-C9 -131°; C7-S8-C9-C10 -66°; S8-C9-C10-O11 -62°; C9-C10-O11-H41 50°; C2 on C3 equatorial; S8 on C7 axial, 0.00
2: C1-C2-C3-C4 -174°; C6-C7-S8-C9 -67°; C7-S8-C9-C10 -43°; S8-C9-C10-O11 -58°; C9-C10-O11-H41 -175°; C2 on C3 equatorial; S8 on C7 axial, 4.49
3: C1-C2-C3-C4 -63°; C6-C7-S8-C9 -122°; C7-S8-C9-C10 -69°; S8-C9-C10-O11 -74°; C9-C10-O11-H41 161°; C2 on C3 axial; S8 on C7 equatorial, 7.10
4: C1-C2-C3-C4 70°; C6-C7-S8-C9 89°; C7-S8-C9-C10 -68°; S8-C9-C10-O11 -56°; C9-C10-O11-H41 48°, 7.73
5: C1-C2-C3-C4 70°; C6-C7-S8-C9 -56°; C7-S8-C9-C10 -63°; S8-C9-C10-O11 -55°; C9-C10-O11-H41 45°, 8.49

**CSCC(=O)/C=C\c1ccc(N)cc1**

1: C1-S2-C3-C4 69°; S2-C3-C4-O5 -91°; C3-C4-C6-C7 53°; C6-C7-C8-C9 35°; C10-C11-N12-H24 157°, 0.00
2: C1-S2-C3-C4 70°; S2-C3-C4-O5 -91°; C3-C4-C6-C7 53°; C6-C7-C8-C9 -145°; C10-C11-N12-H24 26°, 0.12
3: C1-S2-C3-C4 -70°; S2-C3-C4-O5 90°; C3-C4-C6-C7 -8°; C6-C7-C8-C9 77°; C10-C11-N12-H24 25°, 6.54